Relaxed molecules: calculated positions (Å); atoms in the order of the SMILES, hydrogens last

## CC(=O)Oc1ccc(CF)cc1

Angles: C1–C2–O3 126°, C1–C2–O4 110°, O3–C2–O4 124°, C2–O4–C5 117°, O4–C5–C6 118°, O4–C5–C12 121°, C6–C5–C12 121°, C5–C6–C7 119°, C6–C7–C8 120°, C7–C8–C9 122°, C7–C8–C11 119°, C9–C8–C11 119°, C8–C9–F10 111°, C8–C11–C12 121°, C5–C12–C11 119°

Positions:
C1 2.402 3.378 0.207
C2 1.204 2.480 0.220
O3 0.068 2.817 0.392
O4 1.589 1.190 -0.003
C5 0.593 0.217 -0.025
C6 0.450 -0.527 -1.182
C7 -0.489 -1.555 -1.222
C8 -1.276 -1.827 -0.111
C9 -2.313 -2.912 -0.128
F10 -2.258 -3.635 -1.305
C11 -1.110 -1.068 1.048
C12 -0.176 -0.045 1.100
H13 2.903 3.306 -0.755
H14 3.108 3.056 0.971
H15 2.087 4.399 0.392
H16 1.070 -0.303 -2.037
H17 -0.610 -2.144 -2.118
H18 -3.316 -2.490 -0.052
H19 -2.161 -3.609 0.695
H20 -1.715 -1.276 1.921
H21 -0.049 0.549 1.993

## CC(=O)C[C@@H](C=O)/C=C/S(C)(=O)=O

Angles: C1–C2–O3 123°, C1–C2–C4 116°, O3–C2–C4 121°, C2–C4–C5 112°, C4–C5–C6 110°, C4–C5–C8 112°, C6–C5–C8 108°, C5–C6–O7 123°, C5–C8–C9 124°, C8–C9–S10 120°, C9–S10–C11 103°, C9–S10–O12 108°, C9–S10–O13 107°, C11–S10–O12 108°, C11–S10–O13 108°, O12–S10–O13 121°

Positions:
C1 -1.813 0.851 3.727
C2 -0.832 0.081 2.890
O3 -0.121 -0.784 3.348
C4 -0.762 0.455 1.420
C5 -0.238 -0.694 0.576
C6 -1.223 -1.854 0.601
O7 -2.305 -1.792 1.129
C8 -0.017 -0.296 -0.853
C9 1.093 -0.562 -1.537
S10 1.199 -0.155 -3.244
C11 2.438 1.103 -3.287
O12 -0.043 0.434 -3.646
O13 1.719 -1.303 -3.925
H14 -2.821 0.558 3.431
H15 -1.661 0.634 4.779
H16 -1.717 1.922 3.542
H17 -1.747 0.769 1.074
H18 -0.098 1.319 1.335
H19 0.695 -1.076 0.998
H20 -0.890 -2.769 0.085
H21 -0.829 0.209 -1.368
H22 1.952 -1.077 -1.126
H23 2.572 1.351 -4.338
H24 3.362 0.706 -2.877
H25 2.090 1.967 -2.730